Relaxed molecules: computed positions (bohr); atoms in the order of the SMILES, hydrogens last

22
C6H12O3Si
O 2.502 1.324 -2.934
C 2.454 0.099 -0.988
C 4.659 -1.488 -0.188
Si 4.447 -4.772 -1.556
C 0.132 0.030 0.673
C -1.954 1.773 -0.258
O -2.799 1.083 -2.695
C -4.200 1.623 1.465
C -5.570 3.886 2.231
O -3.813 2.688 3.913
H 4.753 -1.650 1.865
H 6.394 -0.628 -0.891
H 6.629 -6.259 -0.670
H 2.090 -5.987 -0.695
H 4.455 -4.624 -4.334
H -0.553 -1.923 0.735
H 0.668 0.533 2.603
H -1.248 3.719 -0.247
H -1.363 1.303 -3.793
H -5.192 -0.172 1.455
H -7.529 3.740 2.796
H -4.962 5.700 1.508

Bonds of each atom but hydrogen, with their lengths:
O1: C2 2.300
C2: O1 2.300, C3 2.832, C5 2.856
C3: C2 2.832, Si4 3.564, H11 2.062, H12 2.060
Si4: C3 3.564, H13 2.785, H14 2.788, H15 2.782
C5: C2 2.856, C6 2.873, H16 2.071, H17 2.065
C6: C5 2.873, O7 2.670, C8 2.835, H18 2.070
O7: C6 2.670, H19 1.821
C8: C6 2.835, C9 2.754, O10 2.698, H20 2.051
C9: C8 2.754, O10 2.711, H21 2.044, H22 2.045
O10: C8 2.698, C9 2.711

Double bond: O1=C2

C6 [C@@H]: H18, O7, C8 clockwise seen from C5

SMILES: O=C(C[SiH3])C[C@@H](O)[C@@H]1CO1


18
C6H8ClNO2
O 3.505 -3.659 0.469
N 3.182 -1.529 -0.359
O 4.686 -0.393 -1.707
C 0.817 -0.252 0.336
C 0.714 2.269 0.327
C 2.749 4.102 -0.368
Cl 2.030 7.144 0.912
C -1.244 -1.990 1.046
C -2.783 -3.212 -1.015
C -3.942 -1.224 0.647
H -1.062 3.090 0.915
H 4.585 3.554 0.358
H 2.900 4.319 -2.404
H -0.842 -3.165 2.665
H -3.331 -5.156 -0.746
H -2.355 -2.681 -2.937
H -5.289 -1.810 2.061
H -4.319 0.595 -0.195

Bonds of each atom but hydrogen, with their lengths:
O1: N2 2.308
N2: O1 2.308, O3 2.317, C4 2.776
O3: N2 2.317
C4: N2 2.776, C5 2.523, C8 2.788
C5: C4 2.523, C6 2.826, H11 2.043
C6: C5 2.826, Cl7 3.378, H12 2.049, H13 2.053
Cl7: C6 3.378
C8: C4 2.788, C9 2.848, C10 2.833, H14 2.040
C9: C8 2.848, C10 2.839, H15 2.038, H16 2.039
C10: C8 2.833, C9 2.839, H17 2.039, H18 2.040

Double bonds: O1=N2, C4=C5

C4=C5 Z: N2 and C6 on the same side

SMILES: O=[N+]([O-])/C(=C\CCl)C1CC1


15
C4H5F4NO
O -4.760 -1.176 -1.281
N -2.900 0.707 -1.289
C -0.722 -0.234 -0.838
C -0.294 -3.005 -0.410
F 2.215 -3.585 -0.851
C 1.429 1.601 -0.715
C 2.198 2.186 1.971
F 4.195 3.731 2.009
F 0.340 3.315 3.251
F 2.826 0.101 3.255
H -6.261 -0.241 -1.681
H -0.747 -3.517 1.533
H -1.458 -4.111 -1.692
H 3.082 0.857 -1.681
H 0.855 3.371 -1.587

Bonds of each atom but hydrogen, with their lengths:
O1: N2 2.647, H11 1.813
N2: O1 2.647, C3 2.415
C3: N2 2.415, C4 2.836, C6 2.830
C4: C3 2.836, F5 2.613, H12 2.060, H13 2.055
F5: C4 2.613
C6: C3 2.830, C7 2.855, H14 2.054, H15 2.055
C7: C6 2.855, F8 2.525, F9 2.523, F10 2.528
F8: C7 2.525
F9: C7 2.523
F10: C7 2.528

Double bond: N2=C3

N2=C3 Z: O1 and C4 on the same side

SMILES: O/N=C(\CF)CC(F)(F)F


27
C11H13F2N
C -2.888 0.169 6.296
N -1.682 -0.262 3.872
C 1.053 -0.446 4.127
C -2.849 -2.142 2.435
C -2.357 -2.809 0.025
C -0.668 -1.621 -1.814
C 0.129 -3.008 -3.922
C 1.676 -1.930 -5.746
C 2.446 0.571 -5.523
C 1.639 1.980 -3.456
C 2.345 4.713 -3.209
F 2.873 5.290 -0.757
F 4.449 5.247 -4.580
C 0.091 0.905 -1.625
H -2.099 1.865 7.150
H -2.602 -1.414 7.607
H -4.904 0.460 6.034
H 1.577 -1.956 5.447
H 1.930 -0.830 2.314
H 1.791 1.338 4.837
H -4.354 -3.152 3.397
H -3.415 -4.417 -0.667
H -0.469 -4.953 -4.114
H 2.289 -3.043 -7.346
H 3.664 1.418 -6.924
H 0.863 6.004 -3.828
H -0.537 2.023 -0.035

Bonds of each atom but hydrogen, with their lengths:
C1: N2 2.742, H15 2.056, H16 2.075, H17 2.054
N2: C1 2.742, C3 2.753, C4 2.638
C3: N2 2.753, H18 2.073, H19 2.050, H20 2.057
C4: N2 2.638, C5 2.549, H21 2.052
C5: C4 2.549, C6 2.765, H22 2.045
C6: C5 2.765, C7 2.646, C14 2.644
C7: C6 2.646, C8 2.623, H23 2.044
C8: C7 2.623, C9 2.626, H24 2.043
C9: C8 2.626, C10 2.629, H25 2.041
C10: C9 2.629, C11 2.834, C14 2.628
C11: C10 2.834, F12 2.574, F13 2.567, H26 2.061
F12: C11 2.574
F13: C11 2.567
C14: C6 2.644, C10 2.628, H27 2.043

Double bond: C4=C5
Aromatic bonds: C6:C7, C6:C14, C7:C8, C8:C9, C9:C10, C10:C14

C4=C5 Z: N2 and C6 on the same side

SMILES: CN(C)/C=C\c1cccc(C(F)F)c1


31
C13H18
C -2.287 -6.792 3.921
C -2.912 -4.341 3.870
C -5.006 -3.339 5.507
C -1.602 -2.525 2.193
C -2.825 -0.362 1.293
C -1.605 1.323 -0.301
C 0.901 0.955 -1.051
C 2.177 2.871 -2.782
C 4.901 2.141 -3.392
C 2.197 5.466 -1.496
C 0.706 3.047 -5.271
C 2.128 -1.186 -0.126
C 0.908 -2.884 1.465
H -3.236 -8.086 5.183
H -0.853 -7.563 2.689
H -4.380 -1.694 6.584
H -5.650 -4.784 6.818
H -6.621 -2.748 4.372
H -4.763 0.008 1.823
H -2.635 2.962 -0.962
H 5.726 3.562 -4.632
H 6.058 2.040 -1.689
H 5.001 0.324 -4.358
H 3.237 5.390 0.281
H 0.288 6.119 -1.087
H 3.099 6.857 -2.719
H -1.239 3.644 -4.956
H 1.599 4.419 -6.524
H 0.669 1.222 -6.226
H 4.075 -1.549 -0.617
H 1.943 -4.491 2.187

Bonds of each atom but hydrogen, with their lengths:
C1: C2 2.530, H14 2.041, H15 2.042
C2: C1 2.530, C3 2.841, C4 2.798
C3: C2 2.841, H16 2.063, H17 2.055, H18 2.061
C4: C2 2.798, C5 2.643, C13 2.638
C5: C4 2.643, C6 2.621, H19 2.043
C6: C5 2.621, C7 2.642, H20 2.046
C7: C6 2.642, C8 2.880, C12 2.635
C8: C7 2.880, C9 2.885, C10 2.896, C11 2.897
C9: C8 2.885, H21 2.059, H22 2.061, H23 2.060
C10: C8 2.896, H24 2.060, H25 2.059, H26 2.060
C11: C8 2.897, H27 2.059, H28 2.062, H29 2.060
C12: C7 2.635, C13 2.627, H30 2.041
C13: C4 2.638, C12 2.627, H31 2.043

Double bond: C1=C2
Aromatic bonds: C4:C5, C4:C13, C5:C6, C6:C7, C7:C12, C12:C13

SMILES: C=C(C)c1ccc(C(C)(C)C)cc1


21
C8H11ClO
C 2.847 4.254 5.717
C 2.244 1.816 5.797
C 0.926 0.451 3.714
Cl -1.859 -1.065 5.035
O 0.280 2.109 1.806
C -0.361 1.126 -0.496
C -0.651 -1.310 -1.103
C -1.309 -2.143 -3.651
C -1.582 -4.617 -4.133
C -1.678 -0.198 -5.681
H 3.813 5.128 7.285
H 2.385 5.409 4.100
H 2.695 0.659 7.420
H 2.055 -1.109 2.984
H -0.629 2.642 -1.833
H -0.450 -2.774 0.308
H -1.323 -6.012 -2.663
H -2.074 -5.284 -5.999
H -3.206 1.097 -5.193
H 0.027 0.929 -5.950
H -2.145 -1.102 -7.466

Bonds of each atom but hydrogen, with their lengths:
C1: C2 2.513, H11 2.039, H12 2.040
C2: C1 2.513, C3 2.818, H13 2.044
C3: C2 2.818, Cl4 3.435, O5 2.609, H14 2.059
Cl4: C3 3.435
O5: C3 2.609, C6 2.584
C6: O5 2.584, C7 2.527, H15 2.039
C7: C6 2.527, C8 2.760, H16 2.043
C8: C7 2.760, C9 2.535, C10 2.836
C9: C8 2.535, H17 2.043, H18 2.042
C10: C8 2.836, H19 2.062, H20 2.061, H21 2.055

Double bonds: C1=C2, C6=C7, C8=C9

C3 [C@@H]: H14, Cl4, O5 clockwise seen from C2
C6=C7 E: O5 and C8 on opposite sides

SMILES: C=C[C@@H](Cl)O/C=C/C(=C)C


18
C5H10O3
C -1.514 2.698 -4.240
C 0.373 1.704 -2.350
O -0.983 0.635 -0.304
C 0.599 -0.254 1.637
C -1.047 -0.831 3.942
O -0.242 -3.234 4.817
O 0.181 -4.583 2.454
C 1.761 -2.859 1.139
H -0.539 3.562 -5.832
H -2.696 1.172 -4.943
H -2.724 4.111 -3.362
H 1.596 0.279 -3.222
H 1.590 3.227 -1.648
H 2.067 1.147 2.040
H -0.783 0.470 5.508
H -3.018 -0.879 3.343
H 3.690 -2.978 1.861
H 1.688 -3.388 -0.846

Bonds of each atom but hydrogen, with their lengths:
C1: C2 2.850, H9 2.057, H10 2.054, H11 2.057
C2: C1 2.850, O3 2.677, H12 2.070, H13 2.072
O3: C2 2.677, C4 2.657
C4: O3 2.657, C5 2.891, C8 2.896, H14 2.069
C5: C4 2.891, O6 2.681, H15 2.053, H16 2.061
O6: C5 2.681, O7 2.754
O7: O6 2.754, C8 2.683
C8: C4 2.896, O7 2.683, H17 2.063, H18 2.056

SMILES: CCOC1COOC1


18
C4H5BN2O6
O -3.653 1.281 -4.653
C -2.665 1.114 -2.623
N -2.636 2.929 -0.750
C -1.389 2.208 1.427
O -0.990 3.568 3.218
C -0.682 -0.544 1.165
B 1.999 -1.227 2.363
O 3.078 0.217 4.161
O 3.048 -3.428 1.576
C -1.119 -1.134 -1.614
N 1.315 -1.076 -3.083
O 1.602 -2.637 -4.735
O 2.795 0.609 -2.517
H -3.345 4.679 -1.007
H -2.087 -1.589 2.268
H 2.095 1.714 4.511
H 4.655 -3.757 2.348
H -2.010 -2.924 -2.049

Bonds of each atom but hydrogen, with their lengths:
O1: C2 2.264
C2: O1 2.264, N3 2.608, C10 2.909
N3: C2 2.608, C4 2.610, H14 1.906
C4: N3 2.610, O5 2.284, C6 2.853
O5: C4 2.284
C6: C4 2.853, B7 3.015, C10 2.874, H15 2.069
B7: C6 3.015, O8 2.546, O9 2.562
O8: B7 2.546, H16 1.825
O9: B7 2.562, H17 1.813
C10: C2 2.909, C6 2.874, N11 2.844, H18 2.046
N11: C10 2.844, O12 2.291, O13 2.313
O12: N11 2.291
O13: N11 2.313

Double bonds: O1=C2, C4=O5, N11=O12

C6 [C@H]: H15, B7, C10 anticlockwise seen from C4

SMILES: O=C1NC(=O)[C@H](B(O)O)[C@@H]1[N+](=O)[O-]